Calculated conformers of CNc1c(/C=N/O)oc2c1[C@@H](Br)CCN2 (gas phase, atoms numbered as in the SMILES, hydrogens last, ±0.004 eV):

conformer  shape                                                                                  energy above the lowest (eV)
1          C1-N2-C3-C4 -156°; C3-C4-C5-N6 -3°; C5-N6-O7-H21 177°; hydrogen bond N2-H···N6 2.19 Å  0.000
2          C1-N2-C3-C4 147°; C3-C4-C5-N6 4°; C5-N6-O7-H21 -178°; hydrogen bond N2-H···N6 2.18 Å   0.013
3          C1-N2-C3-C4 13°; C3-C4-C5-N6 180°; C5-N6-O7-H21 180°                                   0.090
4          C1-N2-C3-C4 -139°; C3-C4-C5-N6 -6°; C5-N6-O7-H21 176°; hydrogen bond N2-H···N6 2.20 Å  0.128